**Tautomeric equilibria, computed (gas phase, 298.15 K, ±0.5 kcal/mol)**

tautomer A	tautomer B	ΔH (A to B) (kcal/mol)	ΔG (A to B) (kcal/mol)	B at equilibrium (%)
COCNC(=O)NCc1ccccc1	COCN=C(O)NCc1ccccc1	13.7	14.3	<1
COCNC(=O)NCc1ccccc1	COCNC(O)=NCc1ccccc1	16.9	17.1	<1
CC(=O)Nc1ccnc(CO)n1	C=C(O)N=c1ccnc(CO)[nH]1	32.4	33.3	<1
CC(=O)Nc1ccnc(CO)n1	CC(O)=Nc1ccnc(CO)n1	6.9	7.7	<1
CC(=O)Nc1ccnc(CO)n1	CC(=O)N=c1cc[nH]c(CO)n1	21.1	20.4	<1
CC(=O)Nc1ccnc(CO)n1	C=C(O)N=c1cc[nH]c(CO)n1	35.4	35.8	<1